**Reaction enthalpies from bond strengths (calculated, gas phase, 298.15 K, bond dissociation enthalpies in kJ/mol, ±3 kJ/mol)**

CP(C)(=O)c1cccc(CC#N)c1 + OO -> CP(C)(=O)c1cccc(O)c1 + N#CCO: ΔH -208.3 kJ/mol
  broken: C-C in CP(C)(=O)c1cccc(CC#N)c1 400.1, O-O in OO 209.5
  formed: C-O in CP(C)(=O)c1cccc(O)c1 469.5, C-O in N#CCO 348.4

CP(C)(=O)c1cccc(CC(=O)O)c1 + C -> CP(C)(C)=O + O=C(O)Cc1ccccc1: ΔH 12.0 kJ/mol
  broken: P-C in CP(C)(=O)c1cccc(CC(=O)O)c1 408.0, C-H in C 438.0
  formed: P-C in CP(C)(C)=O 362.4, C-H in O=C(O)Cc1ccccc1 471.6